# Computed electron affinities of radicals (gas phase, 298.15 K, ±3 kJ/mol)

radical: anion; electron affinity (kJ/mol)
CNCN(c1nc([O])n[nH]1)c1ncc(S(C)(=O)=O)o1: CNCN(c1nc([O-])n[nH]1)c1ncc(S(C)(=O)=O)o1; 255.9
CNCN(C1=NC(O)=N[N]1)c1ncc(S(C)(=O)=O)o1: CNCN(c1nc(O)n[n-]1)c1ncc(S(C)(=O)=O)o1; 323.2
[CH2]S(=O)(=O)c1cnc(N(CNC)c2nc(O)n[nH]2)o1: [CH2-]S(=O)(=O)c1cnc(N(CNC)c2nc(O)n[nH]2)o1; 286.8